Electron affinities of radicals, computed (isolated molecules, 298.15 K, from a machine-learned potential, ±0.4 kcal/mol):

radical           anion              electron affinity (kcal/mol)
CS(=O)C=CC[NH]    CS(=O)C=CC[NH-]    30.3
[CH2]S(=O)C=CN    [CH2-]S(=O)C=CN    36.7
[CH2]S(=O)C=CCN   [CH2-]S(=O)C=CCN   43.5
CSC=C[CH]C(C)=O   CSC=C[CH-]C(C)=O   44.4
[CH2]C(=O)CC=CSC  [CH2-]C(=O)CC=CSC  45.7
CSC=CCC[O]        CSC=CCC[O-]        46.9
CSC=CC[O]         CSC=CC[O-]         49.6
CS(=O)C=C[NH]     CS(=O)C=C[NH-]     50.2
CS(=O)C=C[S]      CS(=O)C=C[S-]      66.5
CSC=CB([O])O      CSC=CB([O-])O      73.5